**Effects of one substituent, calculated (gas phase, 298.15 K, ±0.5 kcal/mol)**

Bond dissociation enthalpy

| substituent | molecule | product | bond dissociation enthalpy (kcal/mol) |
| --- | --- | --- | --- |
| ethyl | CCc1cnc(SC)cn1 | CCc1cnc(SC)[c]n1 + [H] | 106.6 |
| H | CSc1cnccn1 | CSc1[c]nccn1 + [H] | 107.0 |
| methoxycarbonyl | COC(=O)c1cnc(SC)cn1 | COC(=O)c1cnc(SC)[c]n1 + [H] | 107.0 |
| formyl | CSc1cnc(C=O)cn1 | CSc1[c]nc(C=O)cn1 + [H] | 107.6 |
| mercapto | CSc1cnc(S)cn1 | CSc1[c]nc(S)cn1 + [H] | 107.6 |
| carbamoyl | CSc1cnc(C(N)=O)cn1 | CSc1[c]nc(C(N)=O)cn1 + [H] | 107.7 |
| acetamido | CSc1cnc(NC(C)=O)cn1 | CSc1[c]nc(NC(C)=O)cn1 + [H] | 107.8 |
| trifluoromethyl | CSc1cnc(C(F)(F)F)cn1 | CSc1[c]nc(C(F)(F)F)cn1 + [H] | 107.8 |

| substituent | molecule | product | bond dissociation enthalpy (kcal/mol) |
| --- | --- | --- | --- |
| H | Brc1ccncn1 | Brc1[c]cncn1 + [H] | 115.4 |
| isopropyl | CC(C)c1nccc(Br)n1 | CC(C)c1nc[c]c(Br)n1 + [H] | 115.7 |
| formyl | O=Cc1nccc(Br)n1 | O=Cc1nc[c]c(Br)n1 + [H] | 115.8 |
| aminomethyl | NCc1nccc(Br)n1 | NCc1nc[c]c(Br)n1 + [H] | 115.9 |
| bromo | Brc1ccnc(Br)n1 | Brc1[c]cnc(Br)n1 + [H] | 116.4 |
| chloro | Clc1nccc(Br)n1 | Clc1nc[c]c(Br)n1 + [H] | 116.6 |
| dimethylamino | CN(C)c1nccc(Br)n1 | CN(C)c1nc[c]c(Br)n1 + [H] | 117.0 |
| methoxy | COc1nccc(Br)n1 | COc1nc[c]c(Br)n1 + [H] | 117.1 |

Hydrolysis of the C(=O)-N bond with O

| substituent | molecule | product | reaction enthalpy (kcal/mol) |
| --- | --- | --- | --- |
| nitro | O=C(O)N(CO)[N+](=O)[O-] | O=C(O)O + O=[N+]([O-])NCO | -5.4 |
| cyano | N#CN(CO)C(=O)O | N#CNCO + O=C(O)O | 1.0 |
| difluoromethyl | O=C(O)N(CO)C(F)F | O=C(O)O + OCNC(F)F | 3.3 |
| 2-furyl | O=C(O)N(CO)c1ccco1 | O=C(O)O + OCNc1ccco1 | 5.1 |
| phenyl | O=C(O)N(CO)c1ccccc1 | O=C(O)O + OCNc1ccccc1 | 5.3 |
| dimethylphosphino | CP(C)N(CO)C(=O)O | CP(C)NCO + O=C(O)O | 6.5 |
| H | O=C(O)NCO | NCO + O=C(O)O | 8.8 |